Conformers, calculated (gas phase, atoms numbered as in the SMILES, hydrogens last, machine-learned potential, ±0.004 eV):

O=C(c1cnncn1)c1nnc[nH]1:

conformer,shape,ΔE (eV)
1,O1-C2-C3-C4 -150°; O1-C2-C9-N10 -178°,0.000
2,O1-C2-C3-C4 0°; O1-C2-C9-N10 0°; hydrogen bond N13-H···N8 2.09 Å,0.013
3,O1-C2-C3-C4 36°; O1-C2-C9-N10 -166°,0.027

O=C(c1cnnnc1)[C@@H](c1ccccc1)c1cnccn1:

conformer,shape,ΔE (eV)
1,O1-C2-C3-C4 -5°; O1-C2-C9-C10 -107°; C2-C9-C10-C11 36°; C2-C9-C16-C17 -65°,0.000
2,O1-C2-C3-C4 -11°; O1-C2-C9-C10 -5°; C2-C9-C10-C11 65°; C2-C9-C16-C17 155°,0.023
3,O1-C2-C3-C4 -177°; O1-C2-C9-C10 129°; C2-C9-C10-C11 136°; C2-C9-C16-C17 118°,0.040
4,O1-C2-C3-C4 -176°; O1-C2-C9-C10 -117°; C2-C9-C10-C11 44°; C2-C9-C16-C17 100°,0.044

O=C(c1cnnnc1)[C@@H]1CC[C@H](/N=N/[C@@H]2COc3ccccc32)C1:

conformer,shape,ΔE (eV)
1,O1-C2-C3-C4 -175°; O1-C2-C9-C10 7°; C11-C12-N13-N14 112°; N13-N14-C15-C16 -146°,0.000
2,O1-C2-C3-C4 -177°; O1-C2-C9-C10 9°; C11-C12-N13-N14 123°; N13-N14-C15-C16 -139°,0.000
3,O1-C2-C3-C4 -178°; O1-C2-C9-C10 103°; C11-C12-N13-N14 125°; N13-N14-C15-C16 -140°,0.007
4,O1-C2-C3-C4 4°; O1-C2-C9-C10 99°; C11-C12-N13-N14 128°; N13-N14-C15-C16 -139°,0.020
5,O1-C2-C3-C4 3°; O1-C2-C9-C10 12°; C11-C12-N13-N14 120°; N13-N14-C15-C16 -146°,0.026